Calculated electron affinities of radicals (gas phase, 298.15 K, ±3 kJ/mol)

| radical | anion | electron affinity (kJ/mol) |
| --- | --- | --- |
| [CH2]C(=O)CNS(=O)(=O)c1cccc(C(C)=O)c1 | [CH2-]C(=O)CNS(=O)(=O)c1cccc(C(C)=O)c1 | 293.0 |
| CC(=O)[CH]NS(=O)(=O)c1cccc(C(C)=O)c1 | CC(=O)[CH-]NS(=O)(=O)c1cccc(C(C)=O)c1 | 255.6 |
| CC(=O)C[N]S(=O)(=O)c1cccc(C(C)=O)c1 | CC(=O)C[N-]S(=O)(=O)c1cccc(C(C)=O)c1 | 361.2 |
| [CH2]C(=O)c1cccc(S(=O)(=O)NCC(C)=O)c1 | [CH2-]C(=O)c1cccc(S(=O)(=O)NCC(C)=O)c1 | 265.0 |
| COCc1cccc(OP([O])(=O)O)c1 | COCc1cccc(OP(=O)([O-])O)c1 | 454.7 |